Acidities of NNc1cnsc1CO, computed (gas phase, 298.15 K, ±0.5 kcal/mol)

ion formed      atom  deprotonation enthalpy (kcal/mol)
N[N-]c1cnsc1CO  N     352.3
NNc1cnsc1C[O-]  O     353.2